# Geometry and vibrations, computed (isolated molecules, Å, at the energy minimum)

## C#C[C@@H]1CO[C@H](C=[N+]=[N-])C1, C7H8N2O

Harmonic vibrations (cm^-1): 27, 52, 112, 143, 174, 270, 290, 373, 466, 492, 514, 529, 545, 557, 652, 655, 691, 864, 903, 927, 1001, 1049, 1084, 1092, 1116, 1140, 1192, 1203, 1254, 1272, 1311, 1333, 1336, 1360, 1403, 1453, 1495, 1533, 2131, 2177, 3022, 3031, 3052, 3065, 3112, 3136, 3236, 3462
Zero-point energy: 3.799 eV
Entropy at 298.15 K (vibrations below 60 cm^-1 counted as 60): 408.6 J/(mol K)
Rotational constants (GHz): 4.830, 0.609, 0.568

18
C#C[C@@H]1CO[C@H](C=[N+]=[N-])C1
C -1.227 -0.297 -0.361
H -0.600 1.810 -0.200
N 3.324 1.132 -0.301
H 1.145 0.808 -1.509
H 2.277 0.741 1.379
C -3.468 -0.540 1.054
C 2.212 0.843 0.308
C -0.292 0.816 0.114
C -0.298 -1.505 -0.235
H -0.231 0.798 1.203
H -4.359 -0.641 1.621
H -0.578 -2.328 -0.888
C 1.044 0.403 -0.498
O 0.985 -1.035 -0.621
H -0.286 -1.859 0.800
C -2.460 -0.423 0.403
N 4.277 1.419 -0.852
H -1.466 -0.143 -1.415

## C#C[C@@H]1CO[C@@H](Cc2ccccc2)C1, C13H14O

Harmonic vibrations (cm^-1): 31, 50, 83, 104, 131, 154, 237, 255, 302, 374, 415, 436, 493, 498, 507, 525, 626, 630, 647, 651, 709, 719, 763, 807, 846, 863, 893, 901, 925, 949, 989, 1002, 1007, 1019, 1049, 1054, 1058, 1088, 1097, 1111, 1134, 1172, 1192, 1200, 1218, 1234, 1264, 1289, 1310, 1330, 1334, 1345, 1356, 1367, 1404, 1408, 1481, 1488, 1498, 1526, 1533, 1631, 1654, 2175, 3009, 3024, 3046, 3063, 3075, 3094, 3118, 3130, 3166, 3181, 3191, 3199, 3208, 3464
Zero-point energy: 6.417 eV
Entropy at 298.15 K (vibrations below 60 cm^-1 counted as 60): 459.9 J/(mol K)
Rotational constants (GHz): 1.035, 0.522, 0.443

28
C#C[C@@H]1CO[C@@H](Cc2ccccc2)C1
C -1.209 -0.931 1.463
H -0.332 1.189 -0.323
H 1.267 -2.031 1.686
H 0.878 4.441 -2.739
C -1.023 -1.889 -0.729
H -2.831 -1.971 -1.881
C -2.381 -1.674 -0.943
C -0.418 -1.514 0.471
O 1.516 0.520 1.500
C -2.566 -0.716 1.253
C -3.156 -1.082 0.047
C 0.758 2.655 -1.347
C 0.703 1.517 -0.441
C 1.570 0.326 -0.869
H -0.750 -0.637 2.397
H -3.165 -0.263 2.031
C 0.826 3.606 -2.086
H 2.921 -0.636 0.536
H 2.218 2.365 0.848
C 1.856 -0.399 0.455
C 1.284 1.800 0.943
H -4.211 -0.913 -0.116
H -0.426 -2.357 -1.501
C 1.061 -1.686 0.672
H 2.494 0.694 -1.313
H 1.445 -2.443 -0.016
H 1.067 -0.309 -1.594
H 0.603 2.338 1.598

## C#C[C@@H]1CO[C@H](Cc2ccccc2)C1, C13H14O

Harmonic vibrations (cm^-1): 27, 40, 85, 98, 137, 158, 238, 256, 289, 360, 414, 454, 489, 496, 507, 521, 628, 642, 649, 651, 661, 714, 766, 803, 850, 862, 896, 903, 928, 945, 989, 1004, 1008, 1018, 1046, 1051, 1057, 1083, 1097, 1109, 1144, 1172, 1199, 1201, 1224, 1242, 1258, 1277, 1310, 1332, 1335, 1346, 1362, 1378, 1406, 1412, 1481, 1488, 1499, 1529, 1533, 1631, 1653, 2176, 3019, 3022, 3044, 3055, 3070, 3090, 3117, 3129, 3166, 3180, 3190, 3198, 3207, 3464
Zero-point energy: 6.414 eV
Entropy at 298.15 K (vibrations below 60 cm^-1 counted as 60): 460.6 J/(mol K)
Rotational constants (GHz): 1.037, 0.497, 0.427

28
C#C[C@@H]1CO[C@H](Cc2ccccc2)C1
H 1.860 -0.603 2.853
H -2.315 1.690 -0.222
H -0.585 -2.019 -1.448
C 1.670 -0.150 1.878
H 4.221 2.461 1.146
H -0.609 1.323 -4.132
H -2.214 -1.818 0.556
C 2.671 0.875 1.614
C -1.783 -0.822 0.670
C -0.843 -0.991 -1.663
C -1.811 1.092 -0.971
H 0.113 1.017 0.962
C -1.501 1.653 -2.206
C -0.853 0.891 -3.172
H -0.027 -1.034 -3.644
O 0.374 -1.884 1.001
C 1.633 -1.254 0.823
H 2.412 -2.001 0.951
H -0.884 -1.378 2.526
C 0.220 0.339 1.809
H 1.710 -0.815 -0.177
C -0.558 -0.954 1.572
H -0.097 0.856 2.712
C -0.527 -0.433 -2.896
H -2.523 -0.207 1.188
H -1.764 2.680 -2.412
C 3.495 1.718 1.363
C -1.484 -0.233 -0.681

## C#C[C@@H]1CO[C@H](F)C1, C6H7FO

Harmonic vibrations (cm^-1): 40, 152, 169, 253, 402, 489, 514, 537, 548, 653, 656, 762, 847, 885, 970, 994, 1022, 1068, 1092, 1103, 1169, 1217, 1252, 1307, 1313, 1340, 1373, 1388, 1413, 1492, 1527, 2178, 3055, 3071, 3095, 3132, 3152, 3154, 3463
Zero-point energy: 3.239 eV
Entropy at 298.15 K (vibrations below 60 cm^-1 counted as 60): 355.7 J/(mol K)
Rotational constants (GHz): 4.377, 1.362, 1.234

15
C#C[C@@H]1CO[C@H](F)C1
C 1.120 1.278 -2.450
H -1.659 0.431 -0.543
H -1.592 -1.261 -1.097
C 0.782 0.515 -1.581
C -0.496 -0.310 1.733
H 1.424 1.947 -3.216
H -0.307 -0.899 2.625
C 0.353 -0.392 -0.525
C 0.730 0.063 0.899
C -1.167 -0.534 -0.412
F -1.117 0.858 2.159
H 1.627 -0.433 1.259
H 0.774 -1.381 -0.711
H 0.883 1.138 0.945
O -1.355 -1.018 0.916

## C#C[C@@H]1CO[C@@H](N(C)C)C1, C8H13NO

Harmonic vibrations (cm^-1): 54, 109, 119, 148, 220, 246, 256, 282, 311, 375, 435, 489, 511, 543, 581, 647, 651, 730, 801, 883, 917, 939, 998, 1056, 1070, 1074, 1097, 1099, 1119, 1128, 1190, 1197, 1247, 1266, 1292, 1307, 1325, 1347, 1353, 1402, 1430, 1440, 1476, 1491, 1498, 1507, 1516, 1526, 1531, 2176, 2992, 2996, 3009, 3050, 3061, 3082, 3083, 3088, 3117, 3123, 3126, 3142, 3466
Zero-point energy: 5.439 eV
Entropy at 298.15 K (vibrations below 60 cm^-1 counted as 60): 414.1 J/(mol K)
Rotational constants (GHz): 3.409, 0.754, 0.706

23
C#C[C@@H]1CO[C@@H](N(C)C)C1
H 1.349 0.861 1.252
H 1.137 -1.490 -1.867
H -1.039 -1.324 -0.818
H -1.942 2.467 -0.603
C -0.227 -1.602 -0.143
H 1.008 2.789 -1.000
N -0.253 1.742 0.363
H -1.991 0.744 -0.259
H 0.351 -1.122 1.872
H 1.345 3.038 0.724
H -1.192 -0.395 1.432
C -1.344 1.558 -0.580
C 0.559 0.579 0.554
C -0.347 -3.013 0.198
C 0.552 2.897 -0.009
H -0.493 -5.211 0.730
C 1.100 -1.238 -0.809
O 1.192 0.165 -0.679
C -0.420 -4.182 0.482
H -0.990 1.348 -1.597
C -0.204 -0.654 1.061
H 1.924 -1.741 -0.292
H -0.077 3.785 -0.010

## C#C[C@@H]1CO[C@H](N(C)C)C1, C8H13NO

Harmonic vibrations (cm^-1): 43, 92, 141, 156, 211, 235, 262, 280, 332, 372, 439, 493, 524, 537, 586, 647, 650, 692, 814, 881, 916, 931, 1004, 1058, 1068, 1073, 1097, 1109, 1121, 1122, 1192, 1193, 1244, 1264, 1287, 1308, 1324, 1341, 1362, 1401, 1431, 1441, 1477, 1489, 1498, 1508, 1516, 1530, 1530, 2175, 2988, 2990, 3009, 3059, 3071, 3083, 3088, 3095, 3118, 3124, 3132, 3146, 3466
Zero-point energy: 5.441 eV
Entropy at 298.15 K (vibrations below 60 cm^-1 counted as 60): 413.9 J/(mol K)
Rotational constants (GHz): 3.163, 0.760, 0.724

23
C#C[C@@H]1CO[C@H](N(C)C)C1
C 0.610 -0.805 -0.846
H -2.955 0.316 1.088
H 0.893 0.571 -2.485
H -2.993 -1.264 1.895
H 0.603 -1.637 -1.546
H 1.181 -1.108 0.028
C 3.860 0.635 -1.279
H -0.703 0.674 2.092
N -1.248 -0.929 0.804
H 0.459 2.510 -1.103
H 0.966 1.635 0.360
H 0.540 -0.570 1.857
C -0.530 -0.400 1.953
C 1.209 0.471 -1.446
O -0.837 1.053 -0.504
H -1.536 -0.725 -1.200
H -0.870 -0.922 2.846
C 0.487 1.536 -0.620
C -0.813 -0.393 -0.455
C -2.681 -0.742 0.992
C 2.661 0.554 -1.370
H 4.917 0.706 -1.207
H -3.219 -1.167 0.147